Conformers (computed, gas phase, atoms numbered as in the SMILES, hydrogens last, machine-learned potential, ±0.1 kcal/mol):

C=C(C)/C=C/C=C/C1CCC1:

| conformer | shape | ΔE (kcal/mol) |
| --- | --- | --- |
| 1 | C1-C2-C4-C5 -180°; C4-C5-C6-C7 -180°; C6-C7-C8-C9 129° | 0.00 |
| 2 | C1-C2-C4-C5 180°; C4-C5-C6-C7 -180°; C6-C7-C8-C9 132° | 1.06 |
| 3 | C1-C2-C4-C5 180°; C4-C5-C6-C7 180°; C6-C7-C8-C9 54° | 1.88 |
| 4 | C1-C2-C4-C5 32°; C4-C5-C6-C7 -180°; C6-C7-C8-C9 128° | 3.12 |
| 5 | C1-C2-C4-C5 30°; C4-C5-C6-C7 179°; C6-C7-C8-C9 -45° | 4.99 |

CCO[C@@H]1CCCS1:

| conformer | shape | ΔE (kcal/mol) |
| --- | --- | --- |
| 1 | C1-C2-O3-C4 -178°; C2-O3-C4-C5 -175° | 0.00 |
| 2 | C1-C2-O3-C4 74°; C2-O3-C4-C5 -179° | 1.32 |
| 3 | C1-C2-O3-C4 177°; C2-O3-C4-C5 -173° | 1.55 |
| 4 | C1-C2-O3-C4 178°; C2-O3-C4-C5 -86° | 2.93 |
| 5 | C1-C2-O3-C4 173°; C2-O3-C4-C5 56° | 2.99 |

Nc1ccc(CC(=O)OC(=O)CC2CC2)cc1:

| conformer | shape | ΔE (kcal/mol) |
| --- | --- | --- |
| 1 | H18-N1-C2-C3 26°; C4-C5-C6-C7 60°; C5-C6-C7-O8 -138°; C6-C7-O9-C10 41°; C7-O9-C10-O11 28° | 0.00 |
| 2 | H18-N1-C2-C3 157°; C4-C5-C6-C7 -117°; C5-C6-C7-O8 -137°; C6-C7-O9-C10 41°; C7-O9-C10-O11 28° | 0.14 |
| 3 | H18-N1-C2-C3 -26°; C4-C5-C6-C7 125°; C5-C6-C7-O8 133°; C6-C7-O9-C10 -44°; C7-O9-C10-O11 -11° | 0.30 |
| 4 | H18-N1-C2-C3 -157°; C4-C5-C6-C7 -82°; C5-C6-C7-O8 98°; C6-C7-O9-C10 165°; C7-O9-C10-O11 120° | 1.02 |

CCO[C@@H](O)C[C@]1(SCC2CCCCC2)CNCN1C(C)=O:

| conformer | shape | ΔE (kcal/mol) |
| --- | --- | --- |
| 1 | C1-C2-O3-C4 -177°; C2-O3-C4-O5 157°; O3-C4-O5-H29 -41°; O3-C4-C6-C7 174°; C4-C6-C7-S8 -167°; C9 on C10 equatorial; hydrogen bond N17-H···O5 2.24 Å | 0.00 |
| 2 | C1-C2-O3-C4 -95°; C2-O3-C4-O5 69°; O3-C4-O5-H29 55°; O3-C4-C6-C7 169°; C4-C6-C7-S8 -170°; C9 on C10 equatorial; hydrogen bond N17-H···O5 2.25 Å | 0.07 |
| 3 | C1-C2-O3-C4 85°; C2-O3-C4-O5 79°; O3-C4-O5-H29 50°; O3-C4-C6-C7 176°; C4-C6-C7-S8 -171°; C9 on C10 equatorial | 0.68 |
| 4 | C1-C2-O3-C4 177°; C2-O3-C4-O5 61°; O3-C4-O5-H29 63°; O3-C4-C6-C7 -68°; C4-C6-C7-S8 -81°; C9 on C10 equatorial; hydrogen bond O5-H···O22 1.79 Å | 1.36 |
| 5 | C1-C2-O3-C4 -86°; C2-O3-C4-O5 152°; O3-C4-O5-H29 -40°; O3-C4-C6-C7 175°; C4-C6-C7-S8 -172°; C9 on C10 equatorial | 1.85 |

C[C@@H]1Sc2cc(F)ccc2[C@H]1NCc1cnccc1CCO:

| conformer | shape | ΔE (kcal/mol) |
| --- | --- | --- |
| 1 | C10-C11-N12-C13 -101°; C11-N12-C13-C14 -77°; N12-C13-C14-C15 103°; C18-C19-C20-C21 -79°; C19-C20-C21-O22 -79°; hydrogen bond O22-H···N12 1.88 Å | 0.00 |
| 2 | C10-C11-N12-C13 -163°; C11-N12-C13-C14 180°; N12-C13-C14-C15 -112°; C18-C19-C20-C21 82°; C19-C20-C21-O22 -62° | 1.70 |
| 3 | C10-C11-N12-C13 -55°; C11-N12-C13-C14 -75°; N12-C13-C14-C15 -13°; C18-C19-C20-C21 91°; C19-C20-C21-O22 -60° | 1.93 |
| 4 | C10-C11-N12-C13 -77°; C11-N12-C13-C14 -66°; N12-C13-C14-C15 108°; C18-C19-C20-C21 -68°; C19-C20-C21-O22 -59°; hydrogen bond N12-H···O22 2.24 Å | 2.72 |
| 5 | C10-C11-N12-C13 -177°; C11-N12-C13-C14 62°; N12-C13-C14-C15 -111°; C18-C19-C20-C21 -90°; C19-C20-C21-O22 63° | 2.83 |

CCCC(=O)N(C)CN(C)C:

| conformer | shape | ΔE (kcal/mol) |
| --- | --- | --- |
| 1 | C1-C2-C3-C4 70°; C2-C3-C4-O5 15°; C3-C4-N6-C7 -2°; C4-N6-C8-N9 111°; N6-C8-N9-C10 -70° | 0.00 |
| 2 | C1-C2-C3-C4 -71°; C2-C3-C4-O5 -11°; C3-C4-N6-C7 -6°; C4-N6-C8-N9 107°; N6-C8-N9-C10 170° | 0.07 |
| 3 | C1-C2-C3-C4 -178°; C2-C3-C4-O5 7°; C3-C4-N6-C7 0°; C4-N6-C8-N9 112°; N6-C8-N9-C10 -71° | 0.21 |
| 4 | C1-C2-C3-C4 70°; C2-C3-C4-O5 17°; C3-C4-N6-C7 -180°; C4-N6-C8-N9 121°; N6-C8-N9-C10 168° | 0.30 |
| 5 | C1-C2-C3-C4 180°; C2-C3-C4-O5 2°; C3-C4-N6-C7 -179°; C4-N6-C8-N9 116°; N6-C8-N9-C10 168° | 0.64 |